# Conformers, computed (gas phase, atoms numbered as in the SMILES, hydrogens last, ±0.1 kcal/mol)

## CN(CC(C)(C)C)C(=O)CC(=O)O

conformer: shape | energy above the lowest (kcal/mol)
- 1: C1-N2-C3-C4 90°; N2-C3-C4-C5 61°; C1-N2-C8-O9 175°; N2-C8-C10-C11 179°; C8-C10-C11-O12 -179°; hydrogen bond O13-H···O9 1.64 Å | 0.00
- 2: C1-N2-C3-C4 -93°; N2-C3-C4-C5 -180°; C1-N2-C8-O9 -174°; N2-C8-C10-C11 -173°; C8-C10-C11-O12 173°; hydrogen bond O13-H···O9 1.64 Å | 0.01
- 3: C1-N2-C3-C4 -83°; N2-C3-C4-C5 60°; C1-N2-C8-O9 5°; N2-C8-C10-C11 -172°; C8-C10-C11-O12 172°; hydrogen bond O13-H···O9 1.64 Å | 0.35

## CN(CC(C)(C)C)C(=O)C[C@H]1CO1

- 1: C1-N2-C3-C4 88°; N2-C3-C4-C5 -63°; C1-N2-C8-O9 174°; N2-C8-C10-C11 99°; C8-C10-C11-C12 -153° | 0.00
- 2: C1-N2-C3-C4 -101°; N2-C3-C4-C5 179°; C1-N2-C8-O9 -164°; N2-C8-C10-C11 -92°; C8-C10-C11-C12 -31° | 0.05
- 3: C1-N2-C3-C4 -98°; N2-C3-C4-C5 179°; C1-N2-C8-O9 -169°; N2-C8-C10-C11 -180°; C8-C10-C11-C12 97° | 0.24
- 4: C1-N2-C3-C4 87°; N2-C3-C4-C5 64°; C1-N2-C8-O9 -5°; N2-C8-C10-C11 -95°; C8-C10-C11-C12 -27° | 0.32
- 5: C1-N2-C3-C4 -89°; N2-C3-C4-C5 -60°; C1-N2-C8-O9 -175°; N2-C8-C10-C11 159°; C8-C10-C11-C12 -156° | 0.78

## CN(CC(C)(C)C)C(=O)CCO

- 1: C1-N2-C3-C4 -94°; N2-C3-C4-C5 60°; C1-N2-C8-O9 -172°; N2-C8-C10-C11 -176°; C8-C10-C11-O12 -62°; hydrogen bond O12-H···O9 2.04 Å | 0.00
- 2: C1-N2-C3-C4 -88°; N2-C3-C4-C5 -179°; C1-N2-C8-O9 -176°; N2-C8-C10-C11 170°; C8-C10-C11-O12 64°; hydrogen bond O12-H···O9 2.03 Å | 0.03
- 3: C1-N2-C3-C4 -98°; N2-C3-C4-C5 -62°; C1-N2-C8-O9 -170°; N2-C8-C10-C11 177°; C8-C10-C11-O12 62°; hydrogen bond O12-H···O9 2.05 Å | 0.08
- 4: C1-N2-C3-C4 82°; N2-C3-C4-C5 62°; C1-N2-C8-O9 -5°; N2-C8-C10-C11 -177°; C8-C10-C11-O12 -62°; hydrogen bond O12-H···O9 2.06 Å | 0.69
- 5: C1-N2-C3-C4 -98°; N2-C3-C4-C5 60°; C1-N2-C8-O9 -169°; N2-C8-C10-C11 178°; C8-C10-C11-O12 -180° | 3.53

## CN(CC(C)(C)C)C(=O)CCl

- 1: C1-N2-C3-C4 96°; N2-C3-C4-C5 61°; C1-N2-C8-O9 169°; N2-C8-C10-Cl11 -73° | 0.00
- 2: C1-N2-C3-C4 -87°; N2-C3-C4-C5 -59°; C1-N2-C8-O9 -176°; N2-C8-C10-Cl11 68° | 0.28
- 3: C1-N2-C3-C4 -98°; N2-C3-C4-C5 178°; C1-N2-C8-O9 -170°; N2-C8-C10-Cl11 -74° | 0.28
- 4: C1-N2-C3-C4 -87°; N2-C3-C4-C5 -59°; C1-N2-C8-O9 -179°; N2-C8-C10-Cl11 -81° | 0.50
- 5: C1-N2-C3-C4 -83°; N2-C3-C4-C5 59°; C1-N2-C8-O9 7°; N2-C8-C10-Cl11 75° | 0.54